Tautomeric equilibria, computed (isolated molecules, 298.15 K, machine-learned potential, ±3 kJ/mol):

| tautomer A | tautomer B | ΔH (A to B) (kJ/mol) | ΔG (A to B) (kJ/mol) | B at equilibrium (%) |
| --- | --- | --- | --- | --- |
| O=C(C=C[N+](=O)[O-])Cc1cccs1 | [O-][N+](O)=C=CC(O)=Cc1cccs1 | 166.7 | 165.9 | <1 |
| O=C(C=C[N+](=O)[O-])Cc1cccs1 | O=[N+]([O-])C=CC(O)=Cc1cccs1 | -0.3 | 1.9 | 31 |
| O=C(C=C[N+](=O)[O-])Cc1cccs1 | O=C(C=C=[N+]([O-])O)Cc1cccs1 | 145.7 | 147.0 | <1 |
| CC(=O)OCCC(C)(C)C | C=C(O)OCCC(C)(C)C | 106.9 | 109.3 | <1 |
| COC(=O)c1ccncc1S(=O)(=O)Nc1ccncn1 | COC(=O)c1ccncc1S(=O)(=O)N=c1cc[nH]cn1 | 64.3 | 61.1 | <1 |
| COC(=O)c1ccncc1S(=O)(=O)Nc1ccncn1 | COC(=O)c1ccncc1S(=O)(=O)N=c1ccnc[nH]1 | 14.3 | 14.7 | <1 |
| O=C(Cc1ccccc1)c1cccc(S)c1 | O=C(Cc1ccccc1)C1=CC=CC(=S)C1 | 99.6 | 99.0 | <1 |
| O=C(Cc1ccccc1)c1cccc(S)c1 | OC(=Cc1ccccc1)C1=CC=CC(=S)C1 | 122.0 | 122.0 | <1 |
| O=C(Cc1ccccc1)c1cccc(S)c1 | OC(=Cc1ccccc1)c1cccc(S)c1 | 29.8 | 29.1 | <1 |
| CC(=O)Oc1cc(-c2ccccc2)no1 | C=C(O)Oc1cc(-c2ccccc2)no1 | 110.5 | 111.6 | <1 |
| N#CCC(=O)c1cccc(C(F)(F)F)c1 | N#CC=C(O)c1cccc(C(F)(F)F)c1 | 10.5 | 10.9 | 1 |